## Proton affinities, calculated (gas phase, 298.15 K, from a machine-learned potential, ±2 kJ/mol)

### C#CN1CCC(CO)CC1

ion formed: atom; proton affinity (kJ/mol)
C#C[NH+]1CCC(CO)CC1: N; 901.1

### CCCC(=O)C(=O)O

CCCC(=[OH+])C(=O)O: O; 782.5
CCCC(=O)C(O)=[OH+]: O; 778.5
CCCC(=O)C(=O)[OH2+]: O; 706.1

### CSC1CC(SC)C(=O)O1

CSC1CC(SC)C(=[OH+])O1: O; 852.1
CSC1CC([SH+]C)C(=O)O1: S; 824.8
CSC1CC([SH+]C)OC1=O: S; 812.6
CSC1CC(SC)C(=O)[OH+]1: O; 780.6

### O=C(C=CF)OCOC(F)(F)F

[OH+]=C(C=CF)OCOC(F)(F)F: O; 800.0
O=C(C=CF)[OH+]COC(F)(F)F: O; 721.9

### Nc1cccc(C(=O)NCc2ccccc2)c1

Nc1cccc(C(=[OH+])NCc2ccccc2)c1: O; 932.9
[NH3+]c1cccc(C(=O)NCc2ccccc2)c1: N; 880.3